**Reaction enthalpies from bond strengths (computed, isolated molecules, 298.15 K, bond dissociation enthalpies in kcal/mol, machine-learned potential, ±0.5 kcal/mol)**

C=CC(O)C=O + CCl -> CC(O)C=O + C=CCl; broken C-C in C=CC(O)C=O 80.6, C-Cl in CCl 83.6; formed C-C in CC(O)C=O 71.2, C-Cl in C=CCl 94.6; ΔH 164.2 - 165.8 = -1.6 kcal/mol

C=CC(O)CC(C)=O + [H][H] -> C=CCO + CC(C)=O; broken C-C in C=CC(O)CC(C)=O 67.7, H-H in [H][H] 104.1; formed C-H in C=CCO 79.6, C-H in CC(C)=O 96.4; ΔH 171.8 - 176.0 = -4.2 kcal/mol

C=CC(O)CCl + BrBr -> C=CC(O)Br + ClCBr; broken C-C in C=CC(O)CCl 70.8, Br-Br in BrBr 46.0; formed C-Br in C=CC(O)Br 53.4, C-Br in ClCBr 64.6; ΔH 116.8 - 118.0 = -1.2 kcal/mol

C=CC(O)Cl + C -> C=CC(Cl)OC + [H][H]; broken O-H in C=CC(O)Cl 107.2, C-H in C 104.7; formed O-C in C=CC(Cl)OC 86.0, H-H in [H][H] 104.1; ΔH 211.9 - 190.1 = 21.8 kcal/mol